# Bonds broken and formed (calculated, gas phase, 298.15 K, bond dissociation enthalpies in kcal/mol, from a machine-learned potential, ±0.6 kcal/mol)

CC(=O)c1ccc(B(O)O)c(C(=O)O)c1 + [H][H] -> O=C(O)c1ccccc1B(O)O + CC=O
Broken: C-C in CC(=O)c1ccc(B(O)O)c(C(=O)O)c1 97.6, H-H in [H][H] 104.1
Formed: C-H in O=C(O)c1ccccc1B(O)O 115.5, C-H in CC=O 89.1
ΔH = 201.7 - 204.6 = -2.9 kcal/mol